Computed reaction enthalpies from bond strengths (gas phase, 298.15 K, bond dissociation enthalpies in kJ/mol, machine-learned potential, ±2 kJ/mol)

CN(C)c1cccc(Cl)c1 + ammonia, N -> CN(N)c1cccc(Cl)c1 + methane, C
Broken: N-C in CN(C)c1cccc(Cl)c1 295.0, N-H in ammonia, N 448.6
Formed: N-N in CN(N)c1cccc(Cl)c1 225.1, C-H in methane, C 438.0
ΔH = 743.6 - 663.1 = 80.5 kJ/mol